Computed heats of reaction (gas phase, 298.15 K, ±3 kJ/mol)

reaction,type,reaction enthalpy (kJ/mol),Gibbs energy of reaction (kJ/mol),log10 K
COCCCON=O + chlorine (ClCl) ⇌ COC(Cl)CCON=O + hydrogen chloride (Cl),chlorination of a saturated carbon,-143.3,-139.9,24.5
COCCCON=O + methane (C) ⇌ CCOC + CCON=O,exchange of groups with methane,12.6,2.8,-0.5
COCCCON=O + methane (C) ⇌ CCCOC + methyl nitrite (CON=O),exchange of groups with methane,27.0,15.7,-2.8
COCCCON=O + chlorine (ClCl) ⇌ COCC(Cl)CON=O + hydrogen chloride (Cl),chlorination of a saturated carbon,-118.7,-116.4,20.4
COS(=O)(=O)c1cccc(C2CCC2)c1 + hydrogen ([H][H]) ⇌ CCC(C)c1cccc(S(=O)(=O)OC)c1,opening of the four-membered ring with hydrogen,-148.1,-116.8,20.5
COS(=O)(=O)c1cccc(C2CCC2)c1 + chlorine (ClCl) ⇌ COS(=O)(=O)c1cc(Cl)cc(C2CCC2)c1 + hydrogen chloride (Cl),chlorination of the aromatic ring,-114.8,-114.7,20.1
COS(=O)(=O)c1cccc(C2CCC2)c1 + hydrogen ([H][H]) ⇌ CCCCc1cccc(S(=O)(=O)OC)c1,opening of the four-membered ring with hydrogen,-142.2,-111.8,19.6
COS(=O)(=O)c1cccc(C2CCC2)c1 + chlorine (ClCl) ⇌ COS(=O)(=O)c1ccc(Cl)c(C2CCC2)c1 + hydrogen chloride (Cl),chlorination of the aromatic ring,-118.3,-117.3,20.6
CC(=S)OCS(C)(=O)=O + chlorine (ClCl) ⇌ CS(=O)(=O)COC(=S)CCl + hydrogen chloride (Cl),chlorination of a saturated carbon,-99.3,-97.0,17.0
CC(=S)OCS(C)(=O)=O + methane (C) ⇌ ethane (CC) + CS(=O)(=O)COC=S,exchange of groups with methane,41.0,37.6,-6.6
CC(=S)OCS(C)(=O)=O + chlorine (ClCl) ⇌ CC(=S)OCS(=O)(=O)CCl + hydrogen chloride (Cl),chlorination of a saturated carbon,-94.4,-91.9,16.1
CC(=O)Nc1ccc(O)cc1S + chlorine (ClCl) ⇌ O=C(CCl)Nc1ccc(O)cc1S + hydrogen chloride (Cl),chlorination of a saturated carbon,-111.9,-106.7,18.7
CC(=O)Nc1ccc(O)cc1S + water (O) ⇌ acetic acid (CC(=O)O) + Nc1ccc(O)cc1S,hydrolysis of the C(=O)-N bond,6.3,1.0,-0.2
CC(=O)Nc1ccc(O)cc1S + methane (C) ⇌ ethane (CC) + O=CNc1ccc(O)cc1S,exchange of groups with methane,35.8,35.0,-6.1
CC(=O)Nc1ccc(O)cc1S + chlorine (ClCl) ⇌ CC(=O)Nc1ccc(O)c(Cl)c1S + hydrogen chloride (Cl),chlorination of the aromatic ring,-121.8,-118.4,20.7
CC(=O)OC(CCCO)C1CC1 + hydrogen ([H][H]) ⇌ CCCC(CCCO)OC(C)=O,opening of the three-membered ring with hydrogen,-142.6,-118.5,20.8
CC(=O)OC(CCCO)C1CC1 ⇌ C=CCC(OC(C)=O)C1CC1 + water (O),loss of water,39.2,-13.1,2.3
CC(=O)OC(CCCO)C1CC1 + chlorine (ClCl) ⇌ CC(=O)OC(Cl)(CCCO)C1CC1 + hydrogen chloride (Cl),chlorination of a saturated carbon,-109.6,-109.0,19.1
CC(=O)OC(CCCO)C1CC1 + hydrogen ([H][H]) ⇌ CC(=O)OC(CCCO)C(C)C,opening of the three-membered ring with hydrogen,-152.6,-119.6,21.0
NC(=O)c1cnc(-c2ccccc2)cn1 + chlorine (ClCl) ⇌ NC(=O)c1cnc(-c2ccccc2)c(Cl)n1 + hydrogen chloride (Cl),chlorination of the aromatic ring,-113.4,-110.5,19.4
NC(=O)c1cnc(-c2ccccc2)cn1 + water (O) ⇌ ammonia (N) + O=C(O)c1cnc(-c2ccccc2)cn1,hydrolysis of the C(=O)-N bond,17.7,19.5,-3.4
NC(=O)c1cnc(-c2ccccc2)cn1 + nitric acid (O[N+](=O)[O-]) ⇌ NC(=O)c1cnc(-c2ccccc2[N+](=O)[O-])cn1 + water (O),nitration of the aromatic ring with nitric acid,-104.5,-97.5,17.1